**Computed electron affinities of radicals (gas phase, 298.15 K, machine-learned potential, ±0.5 kcal/mol)**

radical,anion,electron affinity (kcal/mol)
NCCO[CH]C(N)=O,NCCO[CH-]C(N)=O,30.7
[NH]C(=O)COCCN,[NH-]C(=O)COCCN,69.2
[S]c1cccc(Br)n1,[S-]c1cccc(Br)n1,67.9
[CH2]C(=O)CN1CCN=N1,[CH2-]C(=O)CN1CCN=N1,52.1
CC(=O)[CH]N1CCN=N1,CC(=O)[CH-]N1CCN=N1,39.4
[CH2]C(=O)Cc1cncs1,[CH2-]C(=O)Cc1cncs1,54.4
CC(=O)[CH]c1cncs1,CC(=O)[CH-]c1cncs1,50.8
CC(C[NH])P(C)C,CC(C[NH-])P(C)C,23.5